**Bond dissociation enthalpies of FNC(=S)Nc1ccco1 (computed, isolated molecules, 298.15 K, some bonds left out, ±0.02 eV)**

| bond | radicals formed | bond dissociation enthalpy (eV) |
| --- | --- | --- |
| C-H | FNC(=S)Nc1cc[c]o1 + hydrogen atom, [H] | 5.246 |
| C-H | FNC(=S)Nc1c[c]co1 + hydrogen atom, [H] | 5.211 |
| C-H | FNC(=S)Nc1[c]cco1 + hydrogen atom, [H] | 5.140 |
| C-N | [NH]C(=S)NF + [c]1ccco1 | 4.575 |
| N-H | FNC(=S)[N]c1ccco1 + hydrogen atom, [H] | 3.711 |
| N-H | F[N]C(=S)Nc1ccco1 + hydrogen atom, [H] | 3.708 |
| C-N | [NH]F + S=[C]Nc1ccco1 | 3.327 |
| F-N | fluorine atom, [F] + [NH]C(=S)Nc1ccco1 | 2.572 |